Enthalpies of isomers of C13H18F3N3S, calculated (isolated molecules, 298.15 K, machine-learned potential, ±0.3 kcal/mol)

isomer: ΔH relative to the lowest isomer listed (kcal/mol)
FC(F)(F)[C@@]1(CCc2csnn2)NCC[C@H]2CCC[C@@H]21: 0.0
FC(F)(F)[C@@]1(CCc2csnn2)NCC[C@@H]2CCC[C@H]21: 0.7
FC(F)(F)[C@@]1(CCc2csnn2)NCC[C@@H]2CCC[C@@H]21: 0.0
FC(F)(F)[C@@]1(CCc2csnn2)NCC[C@H]2CCC[C@H]21: 6.4